A distorted molecule, calculated positions (Å), displacements from the relaxed shape (Å), forces (eV/Å, ±0.009) and work on the way back, half of force times distance (eV). Atoms in the order of the SMILES, hydrogens last

**CCC(CCN)(OC)OC**

atom x y z dx dy dz Fx Fy Fz work
C1 0.658 -0.028 -2.448 0.000 0.000 0.000 0.053 0.022 -0.033 0.000
C2 1.102 -0.101 -0.995 0.000 0.000 0.000 -0.085 0.017 -0.138 0.000
C3 -0.044 -0.318 -0.014 0.000 0.000 0.000 0.773 0.222 -1.480 0.000
C4 -1.106 0.778 -0.060 0.000 0.000 0.000 -0.032 0.056 -0.091 0.000
C5 -0.592 2.200 0.098 0.000 0.000 0.000 -0.016 0.030 0.010 0.000
N6 -0.057 2.437 1.439 0.000 0.000 0.000 0.008 -0.005 -0.026 0.000
O7 -0.770 -1.499 -0.295 0.000 0.000 0.000 0.057 0.052 -0.058 0.000
C8 -0.007 -2.692 -0.320 0.000 0.000 0.000 0.012 -0.014 -0.022 0.000
O9 0.598 -0.418 1.246 0.000 0.000 0.000 -1.216 0.543 -1.952 0.000
C10 -0.449 -0.586 2.110 -0.195 0.100 -0.242 5.748 -2.440 6.634 1.485
H11 0.058 0.861 -2.640 0.000 0.000 0.000 0.004 -0.005 0.003 0.000
H12 0.056 -0.895 -2.716 0.000 0.000 0.000 -0.001 -0.015 0.004 0.000
H13 1.521 0.007 -3.110 0.000 0.000 0.000 -0.008 0.000 -0.011 0.000
H14 1.624 0.811 -0.705 0.000 0.000 0.000 0.000 -0.002 -0.001 0.000
H15 1.815 -0.912 -0.851 0.000 0.000 0.000 -0.005 -0.002 0.002 0.000
H16 -1.613 0.685 -1.021 0.000 0.000 0.000 0.030 -0.014 0.017 0.000
H17 -1.850 0.567 0.708 0.000 0.000 0.000 -0.027 0.058 -0.102 0.000
H18 0.126 2.421 -0.701 0.000 0.000 0.000 0.001 -0.003 -0.001 0.000
H19 -1.434 2.878 -0.045 0.000 0.000 0.000 0.011 -0.017 0.002 0.000
H20 0.267 3.391 1.519 0.000 0.000 0.000 0.010 -0.001 0.011 0.000
H21 0.739 1.832 1.601 0.000 0.000 0.000 0.018 0.034 0.014 0.000
H22 -0.719 -3.511 -0.274 0.000 0.000 0.000 0.001 0.001 0.000 0.000
H23 0.573 -2.779 -1.241 0.000 0.000 0.000 -0.002 0.000 0.010 0.000
H24 0.668 -2.751 0.534 0.000 0.000 0.000 0.005 -0.004 0.022 0.000
H25 -0.786 0.212 2.666 0.000 0.000 0.000 -1.281 2.089 0.156 0.000
H26 -0.968 -1.473 2.113 0.000 0.000 0.000 -1.694 -1.524 -0.976 0.000
H27 0.394 -1.020 3.158 0.000 0.000 0.000 -2.365 0.925 -1.990 0.000

Sum of the work: 1.485 eV. Energy above the relaxed shape: 1.960 eV